**Calculated effects of one substituent (isolated molecules, 298.15 K, ±2 kJ/mol)**

Bond dissociation enthalpy

{"substituent": "formyl", "molecule": "COC(=O)c1ncccc1C=O", "product": "COC(=O)c1ncc[c]c1C=O + [H]", "bond_dissociation_enthalpy_kj_per_mol": 479}
{"substituent": "benzyl", "molecule": "COC(=O)c1ncccc1Cc1ccccc1", "product": "COC(=O)c1ncc[c]c1Cc1ccccc1 + [H]", "bond_dissociation_enthalpy_kj_per_mol": 470}
{"substituent": "carbamoyl", "molecule": "COC(=O)c1ncccc1C(N)=O", "product": "COC(=O)c1ncc[c]c1C(N)=O + [H]", "bond_dissociation_enthalpy_kj_per_mol": 475}
{"substituent": "methylthio", "molecule": "COC(=O)c1ncccc1SC", "product": "COC(=O)c1ncc[c]c1SC + [H]", "bond_dissociation_enthalpy_kj_per_mol": 473}
{"substituent": "methyl", "molecule": "COC(=O)c1ncccc1C", "product": "COC(=O)c1ncc[c]c1C + [H]", "bond_dissociation_enthalpy_kj_per_mol": 470}

{"substituent": "nitrosooxy", "molecule": "CC(=O)NCCCCON=O", "product": "CC(=O)N[CH]CCCON=O + [H]", "bond_dissociation_enthalpy_kj_per_mol": 397}
{"substituent": "cyano", "molecule": "CC(=O)NCCCCC#N", "product": "CC(=O)N[CH]CCCC#N + [H]", "bond_dissociation_enthalpy_kj_per_mol": 396}
{"substituent": "aminomethyl", "molecule": "CC(=O)NCCCCCN", "product": "CC(=O)N[CH]CCCCN + [H]", "bond_dissociation_enthalpy_kj_per_mol": 380}
{"substituent": "isopropyl", "molecule": "CC(=O)NCCCCC(C)C", "product": "CC(=O)N[CH]CCCC(C)C + [H]", "bond_dissociation_enthalpy_kj_per_mol": 391}
{"substituent": "cyclopropyl", "molecule": "CC(=O)NCCCCC1CC1", "product": "CC(=O)N[CH]CCCC1CC1 + [H]", "bond_dissociation_enthalpy_kj_per_mol": 397}

Esterification with methanol with CO

{"substituent": "ethyl", "molecule": "CCC(NC1CC1)C(=O)O", "product": "CCC(NC1CC1)C(=O)OC + O", "reaction_enthalpy_kj_per_mol": -22}
{"substituent": "carbamoyl", "molecule": "NC(=O)C(NC1CC1)C(=O)O", "product": "COC(=O)C(NC1CC1)C(N)=O + O", "reaction_enthalpy_kj_per_mol": -6}
{"substituent": "4-aminophenyl", "molecule": "Nc1ccc(C(NC2CC2)C(=O)O)cc1", "product": "COC(=O)C(NC1CC1)c1ccc(N)cc1 + O", "reaction_enthalpy_kj_per_mol": -22}
{"substituent": "difluoromethyl", "molecule": "O=C(O)C(NC1CC1)C(F)F", "product": "COC(=O)C(NC1CC1)C(F)F + O", "reaction_enthalpy_kj_per_mol": -16}
{"substituent": "2-furyl", "molecule": "O=C(O)C(NC1CC1)c1ccco1", "product": "COC(=O)C(NC1CC1)c1ccco1 + O", "reaction_enthalpy_kj_per_mol": -21}